Distorted molecules: computed positions (Å), relaxed positions (Å), forces (eV/Å, ±0.009) and work on the way back, half of force times distance (eV); atoms in the order of the SMILES, hydrogens last

# CC(=O)/C=C/[C@@H]1C[C@H]1c1ccc(C#N)cc1

atom x y z x0 y0 z0 Fx Fy Fz work
C1 -1.463 0.673 4.675 -1.448 0.676 4.661 2.021 4.088 1.921 0.008
C2 -0.216 1.399 4.233 -0.192 1.405 4.255 2.529 2.907 3.226 0.075
O3 0.296 2.342 5.034 0.263 2.304 4.937 -2.175 -4.354 -4.264 0.325
C4 0.512 0.938 2.967 0.502 1.016 3.008 3.225 6.834 5.244 0.358
C5 0.162 0.066 2.155 0.085 0.043 2.187 -4.036 -6.308 -2.449 0.189
C6 0.844 -0.421 0.924 0.721 -0.334 0.911 -1.531 3.526 -0.581 0.251
C7 1.943 0.494 0.287 1.848 0.445 0.315 -12.623 0.771 2.202 0.612
C8 0.373 0.712 -0.242 0.484 0.552 -0.312 9.350 -14.649 -4.953 1.864
C9 0.205 0.017 -1.680 0.185 -0.051 -1.629 5.284 -4.283 4.313 0.203
C10 -0.678 0.401 -2.543 -0.778 0.541 -2.450 -2.377 6.936 4.300 0.804
C11 -1.026 0.137 -3.724 -1.091 0.001 -3.688 1.584 -7.579 -5.708 0.361
C12 -0.448 -1.190 -4.243 -0.439 -1.151 -4.127 3.253 5.082 10.237 0.707
C13 -0.671 -1.732 -5.341 -0.755 -1.716 -5.405 -5.477 -7.710 -17.496 0.728
N14 -1.055 -2.253 -6.499 -1.009 -2.173 -6.439 3.054 3.844 8.695 0.485
C15 0.565 -1.845 -3.377 0.526 -1.755 -3.316 -0.792 3.518 2.025 0.236
C16 0.923 -1.201 -2.108 0.830 -1.206 -2.081 -0.371 -0.868 0.487 0.026
H17 -2.168 0.754 3.985 -2.203 0.740 3.878 -3.129 0.158 -3.134 0.221
H18 -1.327 -0.269 4.928 -1.237 -0.379 4.832 1.138 -4.729 0.497 0.287
H19 -1.864 1.061 5.598 -1.830 1.122 5.573 0.131 0.851 0.155 0.026
H20 1.468 1.510 2.827 1.399 1.584 2.803 -0.870 -0.498 0.238 0.009
H21 -0.843 -0.430 2.500 -0.810 -0.513 2.440 1.761 0.408 -1.318 0.052
H22 0.725 -1.503 0.713 0.699 -1.392 0.687 0.289 1.085 -0.273 0.060
H23 2.173 1.270 0.791 2.214 1.309 0.848 2.120 4.882 3.590 0.241
H24 2.540 -0.081 -0.060 2.600 -0.104 -0.231 7.464 -6.045 -5.546 0.768
H25 -0.052 1.474 -0.031 -0.055 1.466 -0.100 -5.261 9.296 2.834 -0.127
H26 -1.120 1.302 -2.124 -1.284 1.434 -2.114 -0.810 0.304 -0.313 0.085
H27 -1.846 0.537 -4.151 -1.836 0.466 -4.318 -2.147 1.378 -1.786 0.089
H28 1.126 -2.723 -3.631 1.029 -2.646 -3.659 -0.239 -0.327 -0.472 0.006
H29 1.643 -1.801 -1.391 1.581 -1.686 -1.468 -1.364 1.483 -1.669 0.192

Sum of the work: 9.141 eV. Energy above the relaxed shape: 9.134 eV

# CN(C)C/C(=N\O)[S@@](C)=O

atom x y z x0 y0 z0 Fx Fy Fz work
C1 1.295 1.308 -0.493 1.341 1.265 -0.389 1.559 -0.549 7.486 0.437
N2 0.494 0.664 -1.320 0.398 0.624 -1.301 -5.686 -6.534 -1.670 0.388
C3 0.088 1.279 -2.517 0.088 1.505 -2.419 4.642 8.107 4.166 1.120
C4 -0.966 0.133 -0.557 -0.830 0.255 -0.599 3.289 5.958 0.873 0.569
C5 -0.681 -0.826 0.506 -0.576 -0.848 0.392 2.444 -2.220 -5.446 0.463
N6 0.035 -1.856 0.180 0.101 -1.915 0.201 -0.724 -1.788 5.096 0.082
O7 0.735 -2.188 -0.875 0.696 -2.045 -1.038 -0.262 3.545 -2.774 0.485
S8 -1.474 -0.587 1.968 -1.379 -0.613 1.985 -0.458 3.092 3.769 -0.030
C9 -0.692 -1.727 3.056 -0.526 -1.890 2.899 13.477 -3.634 -46.910 5.097
O10 -0.920 0.795 2.450 -0.888 0.701 2.476 -1.096 -2.069 -0.992 0.067
H11 1.607 0.558 0.421 1.578 0.593 0.433 -0.667 1.416 -2.027 0.022
H12 0.987 2.162 0.147 0.928 2.189 0.033 -0.783 0.179 -0.879 0.076
H13 2.201 1.529 -0.881 2.257 1.494 -0.929 2.883 0.889 -1.711 0.106
H14 -0.588 0.942 -3.172 -0.582 1.000 -3.111 -2.009 -2.146 -2.244 -0.137
H15 1.206 1.725 -2.937 1.008 1.755 -2.943 -3.554 -1.130 0.339 0.334
H16 -0.500 2.358 -1.938 -0.386 2.435 -2.082 1.234 -2.048 -2.425 0.166
H17 -1.547 -0.061 -1.413 -1.546 -0.115 -1.338 -0.994 -0.783 -0.469 0.003
H18 -1.202 1.159 -0.029 -1.278 1.115 -0.084 -0.361 -1.735 -1.247 0.086
H19 0.770 -1.305 -1.464 0.719 -1.139 -1.435 0.124 -1.659 1.030 -0.126
H20 -0.849 -1.737 3.747 -0.901 -1.806 3.916 -10.443 -0.337 42.788 3.899
H21 -0.707 -2.858 2.421 -0.762 -2.862 2.474 -0.741 2.962 2.184 0.072
H22 0.443 -1.636 2.791 0.542 -1.699 2.859 -1.873 0.484 1.063 -0.072

Sum of the work: 13.108 eV. Energy above the relaxed shape: 11.025 eV

# CP(C)CC(=O)/C=C/CC#N

atom x y z x0 y0 z0 Fx Fy Fz work
C1 -1.236 -2.801 -1.167 -1.241 -2.722 -1.198 0.817 1.468 -2.990 0.102
P2 0.176 -2.592 0.043 0.177 -2.594 -0.045 0.917 0.155 -1.154 0.051
C3 1.386 -1.498 -0.972 1.241 -1.446 -1.011 -6.643 2.437 1.592 0.514
C4 -0.560 -1.410 1.263 -0.549 -1.458 1.247 5.056 3.628 -0.526 -0.055
C5 -1.073 -0.029 0.650 -1.024 -0.149 0.697 6.100 -4.116 4.331 0.498
O6 -2.128 -0.013 0.195 -2.131 -0.019 0.207 -5.000 1.395 -2.618 -0.012
C7 -0.053 1.030 0.816 -0.054 0.983 0.734 0.981 1.626 -1.423 0.020
C8 -0.409 2.173 0.176 -0.401 2.184 0.274 1.500 0.258 2.787 0.144
C9 0.522 3.393 0.338 0.483 3.398 0.261 -2.470 1.448 -3.019 0.168
C10 1.845 3.178 0.862 1.821 3.140 0.788 5.101 -0.876 2.002 -0.119
N11 2.965 3.001 1.293 2.873 2.905 1.208 -5.006 0.741 -1.899 0.275
H12 -1.687 -1.772 -1.508 -1.649 -1.751 -1.475 0.816 -1.802 0.714 0.008
H13 -2.007 -3.318 -0.581 -2.030 -3.316 -0.739 0.119 -0.372 -0.865 0.067
H14 -0.818 -3.307 -2.301 -0.902 -3.244 -2.093 -1.411 0.990 3.765 0.482
H15 0.793 -0.588 -1.383 0.697 -0.596 -1.424 0.618 -1.380 0.499 -0.034
H16 1.720 -1.954 -1.771 1.672 -2.015 -1.836 1.888 -2.675 -3.738 0.158
H17 2.089 -1.048 -0.423 2.063 -1.082 -0.395 2.964 1.131 2.310 -0.025
H18 0.345 -1.174 2.085 0.209 -1.316 2.017 -2.457 -0.758 -2.024 0.290
H19 -1.310 -1.909 1.690 -1.394 -2.000 1.673 -2.995 -1.811 1.895 0.192
H20 1.042 0.934 1.252 0.931 0.806 1.148 -2.687 -0.275 -0.845 0.211
H21 -1.464 2.286 -0.097 -1.399 2.314 -0.128 0.612 0.190 -0.460 0.030
H22 -0.033 4.220 0.855 0.027 4.198 0.847 0.651 -0.830 0.015 0.029
H23 0.565 3.834 -0.740 0.578 3.777 -0.757 0.526 -0.568 1.650 0.006

Sum of the work: 2.998 eV. Energy above the relaxed shape: 3.133 eV

# NC/N=C\C=C\Br

atom x y z x0 y0 z0 Fx Fy Fz work
N1 2.152 -1.822 0.323 2.193 -1.874 0.334 1.876 -2.553 -2.215 0.093
C2 1.076 -0.743 0.386 1.187 -0.843 0.373 3.492 -2.928 1.447 0.331
N3 0.154 -1.165 -0.800 0.210 -0.945 -0.713 -2.853 7.045 2.541 0.806
C4 -0.810 -0.137 -0.841 -0.718 -0.074 -0.791 5.712 -2.320 4.932 0.313
C5 -1.066 1.036 0.131 -0.949 1.064 0.103 7.601 -5.104 0.763 0.363
C6 -1.946 1.848 -0.176 -1.973 1.887 -0.127 0.735 5.972 4.845 0.225
Br7 -2.280 3.411 0.861 -2.359 3.367 0.954 0.059 -0.165 -0.265 -0.011
H8 1.804 -2.859 0.315 1.747 -2.781 0.377 0.227 2.730 0.085 0.103
H9 2.819 -1.854 -0.702 2.678 -1.838 -0.552 -2.977 0.750 3.733 0.496
H10 1.968 0.130 0.385 1.691 0.125 0.325 -3.489 -1.137 -0.501 0.501
H11 0.582 -0.826 1.668 0.673 -0.905 1.335 1.203 0.292 -4.251 0.751
H12 -1.501 -0.244 -1.507 -1.426 -0.180 -1.611 -4.040 -0.620 -4.199 0.047
H13 -0.296 1.294 0.905 -0.293 1.234 0.945 -0.900 -0.591 -0.792 0.001
H14 -2.638 1.655 -0.753 -2.658 1.765 -0.952 -6.646 -1.373 -6.122 0.600

Sum of the work: 4.617 eV. Energy above the relaxed shape: 5.009 eV